Bonds broken and formed, computed (isolated molecules, 298.15 K, bond dissociation enthalpies in kcal/mol, ±0.6 kcal/mol)

COS(=O)(=O)OCC(C)(C)C + CCl → CC(C)(C)C + COS(=O)(=O)OCCl
Broken: C-C in COS(=O)(=O)OCC(C)(C)C 90.5, C-Cl in CCl 83.6
Formed: C-C in CC(C)(C)C 87.6, C-Cl in COS(=O)(=O)OCCl 83.6
ΔH = 174.1 - 171.2 = 2.9 kcal/mol